# Calculated enthalpies of isomers of C12H15NO (isolated molecules, 298.15 K, from a machine-learned potential, ±1 kJ/mol)

isomer: enthalpy above the lowest of these (kJ/mol)
- NC[C@@H]1CC[C@@H](c2ccccc2)C1=O: 0.0
- NC[C@@H]1CC[C@H](c2ccccc2)C1=O: 1.8